## Enthalpies of isomers (computed, gas phase, 298.15 K, ±0.013 eV)

### C18H25N3S2

isomer,enthalpy above the lowest of these (eV)
C(#CC1(S[C@H]2CC[C@H]3CNCC[C@H]32)CCCCC1)c1ncsn1,0.000
C(#CC1(S[C@H]2CC[C@H]3CNCC[C@@H]32)CCCCC1)c1ncsn1,0.005
C(#CC1(S[C@H]2CC[C@@H]3CNCC[C@@H]32)CCCCC1)c1ncsn1,0.020
C(#CC1(S[C@H]2CC[C@@H]3CNCC[C@H]32)CCCCC1)c1ncsn1,0.177

### C11H13NO3S

isomer,enthalpy above the lowest of these (eV)
C[S@](=O)/C=C/C(=O)OCc1ccc(N)cc1,0.000
C[S@](=O)/C=C\C(=O)OCc1ccc(N)cc1,0.087